Bonds broken and formed, calculated (isolated molecules, 298.15 K, bond dissociation enthalpies in kcal/mol, from a machine-learned potential, ±0.5 kcal/mol):

CS(=O)(=O)c1cocc1S(C)(=O)=O + ClCl → CS(=O)(=O)c1cocc1S(=O)(=O)CCl + Cl
Broken: C-H in CS(=O)(=O)c1cocc1S(C)(=O)=O 104.5, Cl-Cl in ClCl 57.8
Formed: C-Cl in CS(=O)(=O)c1cocc1S(=O)(=O)CCl 82.3, H-Cl in Cl 103.0
ΔH = 162.3 - 185.3 = -23.0 kcal/mol

CSc1ccoc1 + F → Fc1ccoc1 + CS
Broken: C-S in CSc1ccoc1 92.3, F-H in F 136.3
Formed: C-F in Fc1ccoc1 127.1, S-H in CS 86.1
ΔH = 228.6 - 213.2 = 15.4 kcal/mol